Calculated isomers (isolated molecules, 298.15 K)

**C10H19ClN2O2 (±0.2 kcal/mol)**

| isomer | relative enthalpy (kcal/mol) |
| --- | --- |
| CN(C)[C@@H]1C[C@H]2COC[C@@]2(Cl)N1CCO | 0.0 |
| CN(C)[C@@H]1C[C@@H]2COC[C@]2(Cl)N1CCO | 0.2 |
| CN(C)[C@@H]1C[C@H]2COC[C@]2(Cl)N1CCO | 8.9 |
| CN(C)[C@@H]1C[C@@H]2COC[C@@]2(Cl)N1CCO | 14.0 |

**C20H33NSi (±0.3 kcal/mol)**

| isomer | relative enthalpy (kcal/mol) |
| --- | --- |
| C[C@@H](c1cccnc1[Si](C)(C)C)[C@@H]1CC[C@H]2CCCC[C@@H]2C1 | 0.0 |
| C[C@@H](c1cccnc1[Si](C)(C)C)[C@H]1CC[C@@H]2CCCC[C@@H]2C1 | 2.7 |
| C[C@@H](c1cccnc1[Si](C)(C)C)[C@@H]1CC[C@H]2CCCC[C@H]2C1 | 2.8 |
| C[C@@H](c1cccnc1[Si](C)(C)C)[C@@H]1CC[C@@H]2CCCC[C@H]2C1 | 5.8 |

**C7H16N2O2Si (±0.5 kcal/mol)**

| isomer | relative enthalpy (kcal/mol) |
| --- | --- |
| C[Si](C)(C)CN(C=O)CC(N)=O | 0.0 |
| C[Si](C)(C)OC(=O)C1CNNC1 | 3.2 |
| C[Si](C)(C)CC(=N)OCC(N)=O | 4.5 |
| C[Si](C)(C)[C@@H]1COCN1C(N)=O | 12.4 |
| C[Si](C)(C)[C@@H](N)C(=O)NCC=O | 12.6 |
| C[Si](C)(C)CC(=O)O/N=C/CN | 47.2 |
| C[Si](C)(C)/C=N\OC(=O)CCN | 50.5 |
| CC(=O)N[C@@H](C[Si](C)(C)C)N=O | 52.3 |
| CC(=O)NC[C@@H](N=O)[Si](C)(C)C | 52.9 |
| CN(/C=C/[Si](C)(C)C)C[N+](=O)[O-] | 92.0 |